Calculated tautomers (gas phase, 298.15 K, machine-learned potential, ±0.02 eV)

tautomer A: tautomer B; ΔH (A to B) (eV); ΔG (A to B) (eV)
NC(=O)N1CCN(N)CC1: N=C(O)N1CCN(N)CC1; 0.648; 0.645
COC(=O)CCCCN(C)C: COC(O)=CCCCN(C)C; 1.152; 1.124